Calculated vibrations (gas phase, harmonic):

**O=C(c1ccc([C@@H](O)[C@H]2CCCNC2)cc1S)[C@H]1NCCCO1, C17H24N2O3S**

Vibrational wavenumbers, cm⁻¹: 17, 25, 34, 42, 46, 76, 123, 133, 137, 162, 179, 184, 210, 246, 248, 266, 297, 305, 321, 335, 341, 369, 391, 399, 415, 431, 434, 446, 463, 465, 495, 515, 548, 576, 603, 618, 645, 681, 712, 751, 783, 792, 822, 839, 856, 868, 885, 892, 901, 907, 919, 928, 936, 946, 954, 970, 984, 999, 1009, 1052, 1070, 1078, 1083, 1098, 1106, 1127, 1141, 1157, 1167, 1168, 1172, 1180, 1187, 1217, 1225, 1241, 1247, 1251, 1270, 1295, 1299, 1312, 1314, 1314, 1321, 1337, 1342, 1352, 1362, 1369, 1382, 1383, 1392, 1407, 1413, 1418, 1429, 1434, 1476, 1483, 1488, 1494, 1496, 1504, 1512, 1515, 1517, 1524, 1597, 1646, 1718, 2701, 2908, 2927, 2979, 2985, 2986, 3001, 3039, 3041, 3041, 3054, 3078, 3084, 3092, 3098, 3109, 3116, 3119, 3179, 3181, 3216, 3538, 3544, 3833
Zero-point energy: 10.836 eV
Entropy at 298.15 K (vibrations below 60 cm^-1 counted as 60): 632.9 J/(mol K)
Rotational constants (GHz): 0.572, 0.102, 0.101

**C/N=C(/CO)c1ccc(C#N)cc1, C10H10N2O**

Vibrational wavenumbers, cm⁻¹: 43, 56, 87, 127, 144, 159, 211, 222, 252, 308, 313, 405, 432, 481, 499, 544, 555, 588, 599, 658, 724, 747, 802, 853, 860, 978, 994, 1004, 1019, 1043, 1082, 1127, 1133, 1140, 1185, 1201, 1220, 1264, 1274, 1306, 1332, 1339, 1432, 1444, 1475, 1495, 1503, 1512, 1544, 1602, 1658, 1725, 2282, 3002, 3028, 3030, 3107, 3124, 3192, 3193, 3212, 3213, 3659
Zero-point energy: 4.943 eV
Entropy at 298.15 K (vibrations below 60 cm^-1 counted as 60): 459.6 J/(mol K)
Rotational constants (GHz): 2.019, 0.390, 0.354